Conformers, computed (isolated molecules, atoms numbered as in the SMILES, hydrogens last, from a machine-learned potential, ±0.4 kJ/mol)

**C=CCC[C@H](C)OC(=O)Cc1ccc(F)cc1**

conformer,shape,ΔE (kJ/mol)
1,C1-C2-C3-C4 -116°; C2-C3-C4-C5 61°; C3-C4-C5-C6 179°; C4-C5-O7-C8 -152°; C5-O7-C8-O9 -5°,0.0
2,C1-C2-C3-C4 -118°; C2-C3-C4-C5 178°; C3-C4-C5-C6 61°; C4-C5-O7-C8 -76°; C5-O7-C8-O9 -6°,6.1
3,C1-C2-C3-C4 0°; C2-C3-C4-C5 -180°; C3-C4-C5-C6 -178°; C4-C5-O7-C8 -147°; C5-O7-C8-O9 -6°,6.7
4,C1-C2-C3-C4 11°; C2-C3-C4-C5 70°; C3-C4-C5-C6 180°; C4-C5-O7-C8 -146°; C5-O7-C8-O9 -8°,8.9
5,C1-C2-C3-C4 -115°; C2-C3-C4-C5 57°; C3-C4-C5-C6 176°; C4-C5-O7-C8 -154°; C5-O7-C8-O9 -2°,9.3

**CC#CCC(=O)O[C@H](C)CC1CC1**

conformer,shape,ΔE (kJ/mol)
1,C3-C4-C5-O6 -143°; C4-C5-O7-C8 178°; C5-O7-C8-C9 -85°; O7-C8-C10-C11 -67°; C8-C10-C11-C12 156°,0.0
2,C3-C4-C5-O6 -1°; C4-C5-O7-C8 180°; C5-O7-C8-C9 -82°; O7-C8-C10-C11 -63°; C8-C10-C11-C12 -83°,1.5
3,C3-C4-C5-O6 104°; C4-C5-O7-C8 176°; C5-O7-C8-C9 -82°; O7-C8-C10-C11 -63°; C8-C10-C11-C12 -82°,1.6
4,C3-C4-C5-O6 2°; C4-C5-O7-C8 -179°; C5-O7-C8-C9 -157°; O7-C8-C10-C11 -173°; C8-C10-C11-C12 149°,1.8
5,C3-C4-C5-O6 148°; C4-C5-O7-C8 -178°; C5-O7-C8-C9 -81°; O7-C8-C10-C11 -63°; C8-C10-C11-C12 -82°,2.1

**CC#CCC(=O)O[C@H](C)CCOC**

conformer,shape,ΔE (kJ/mol)
1,C3-C4-C5-O6 1°; C4-C5-O7-C8 -169°; C5-O7-C8-C9 -149°; O7-C8-C10-C11 -63°; C8-C10-C11-O12 75°,0.0
2,C3-C4-C5-O6 113°; C4-C5-O7-C8 -174°; C5-O7-C8-C9 -147°; O7-C8-C10-C11 -64°; C8-C10-C11-O12 75°,3.2
3,C3-C4-C5-O6 -13°; C4-C5-O7-C8 177°; C5-O7-C8-C9 -84°; O7-C8-C10-C11 -64°; C8-C10-C11-O12 -177°,6.3
4,C3-C4-C5-O6 120°; C4-C5-O7-C8 179°; C5-O7-C8-C9 -80°; O7-C8-C10-C11 -179°; C8-C10-C11-O12 57°,6.4
5,C3-C4-C5-O6 128°; C4-C5-O7-C8 179°; C5-O7-C8-C9 -155°; O7-C8-C10-C11 -178°; C8-C10-C11-O12 49°,7.2

**CC#CCC(=O)O[C@H](C)CCl**

conformer,shape,ΔE (kJ/mol)
1,C3-C4-C5-O6 2°; C4-C5-O7-C8 -179°; C5-O7-C8-C9 -160°; O7-C8-C10-Cl11 61°,0.0
2,C3-C4-C5-O6 -120°; C4-C5-O7-C8 -180°; C5-O7-C8-C9 -158°; O7-C8-C10-Cl11 -176°,0.2
3,C3-C4-C5-O6 -111°; C4-C5-O7-C8 -176°; C5-O7-C8-C9 -160°; O7-C8-C10-Cl11 62°,0.6
4,C3-C4-C5-O6 108°; C4-C5-O7-C8 179°; C5-O7-C8-C9 -85°; O7-C8-C10-Cl11 -66°,0.8
5,C3-C4-C5-O6 128°; C4-C5-O7-C8 178°; C5-O7-C8-C9 -155°; O7-C8-C10-Cl11 -176°,1.1

**CC#CCC(=O)O[C@H](C)CN**

conformer,shape,ΔE (kJ/mol)
1,C3-C4-C5-O6 -120°; C4-C5-O7-C8 -171°; C5-O7-C8-C9 -91°; O7-C8-C10-N11 -58°; C8-C10-N11-H23 -64°,0.0
2,C3-C4-C5-O6 -108°; C4-C5-O7-C8 -166°; C5-O7-C8-C9 -159°; O7-C8-C10-N11 55°; C8-C10-N11-H23 62°,2.5
3,C3-C4-C5-O6 129°; C4-C5-O7-C8 -179°; C5-O7-C8-C9 -80°; O7-C8-C10-N11 -63°; C8-C10-N11-H23 -176°,3.7
4,C3-C4-C5-O6 0°; C4-C5-O7-C8 -180°; C5-O7-C8-C9 -81°; O7-C8-C10-N11 -64°; C8-C10-N11-H23 66°,4.0
5,C3-C4-C5-O6 -134°; C4-C5-O7-C8 179°; C5-O7-C8-C9 -84°; O7-C8-C10-N11 61°; C8-C10-N11-H23 -67°,5.0

**CC#CCC(=O)O[C@H](C)COC**

conformer,shape,ΔE (kJ/mol)
1,C3-C4-C5-O6 6°; C4-C5-O7-C8 -171°; C5-O7-C8-C9 -143°; O7-C8-C10-O11 -58°; C8-C10-O11-C12 -78°,0.0
2,C3-C4-C5-O6 -120°; C4-C5-O7-C8 -179°; C5-O7-C8-C9 -156°; O7-C8-C10-O11 -179°; C8-C10-O11-C12 177°,0.6
3,C3-C4-C5-O6 -1°; C4-C5-O7-C8 -179°; C5-O7-C8-C9 -159°; O7-C8-C10-O11 65°; C8-C10-O11-C12 -178°,0.7
4,C3-C4-C5-O6 -2°; C4-C5-O7-C8 179°; C5-O7-C8-C9 -82°; O7-C8-C10-O11 -177°; C8-C10-O11-C12 179°,0.9
5,C3-C4-C5-O6 -127°; C4-C5-O7-C8 180°; C5-O7-C8-C9 -84°; O7-C8-C10-O11 -177°; C8-C10-O11-C12 179°,1.1